Enthalpies of homolysis of CC(CCl)C(N)=O (calculated, gas phase, 298.15 K, ±0.4 kcal/mol)

bond: radicals formed; enthalpy of homolysis (kcal/mol)
N-H: CC(CCl)C([NH])=O + [H] (hydrogen atom); 112.6
C-H: [CH2]C(CCl)C(N)=O + [H] (hydrogen atom); 102.1
C-N: CC([C]=O)CCl + [NH2] (amino radical); 99.5
C-H: CC([CH]Cl)C(N)=O + [H] (hydrogen atom); 97.8
C-H: C[C](CCl)C(N)=O + [H] (hydrogen atom); 92.2
C-Cl: [CH2]C(C)C(N)=O + [Cl] (chlorine atom); 85.8
C-C: [CH3] (methyl radical) + NC(=O)[CH]CCl; 85.0
C-C: C[CH]CCl + N[C]=O; 84.5
C-C: C[CH]C(N)=O + [CH2]Cl; 82.0